# Deprotonation enthalpies (computed, isolated molecules, 298.15 K, ±0.5 kcal/mol)

## CN(C)CC(=O)N(C)CCC(=O)O

ion formed: atom; deprotonation enthalpy (kcal/mol)
CN(C)CC(=O)N(C)CCC(=O)[O-]: O; 338.7
CN(C)CC(=O)N(C)C[CH-]C(=O)O: C; 354.6
CN(C)[CH-]C(=O)N(C)CCC(=O)O: C; 355.5

## CN(C)CC(=O)N(C)CCN

CN(C)[CH-]C(=O)N(C)CCN: C; 369.6
CN(C)CC(=O)N(C)CC[NH-]: N; 385.2

## CN(C)CC(=O)N(C)CCc1ccccc1

CN(C)[CH-]C(=O)N(C)CCc1ccccc1: C; 372.5

## CN(C)CC(=O)N(C)CN(C)C

CN(C)[CH-]C(=O)N(C)CN(C)C: C; 371.1

## CN(C)CC(=O)N(C)CS

CN(C)CC(=O)N(C)C[S-]: S; 342.6
CN(C)[CH-]C(=O)N(C)CS: C; 366.7

## CN(C)CC(=O)N(C)CS(C)(=O)=O

CN(C)[CH-]C(=O)N(C)CS(C)(=O)=O: C; 358.0
[CH2-]S(=O)(=O)CN(C)C(=O)CN(C)C: C; 358.6
CN(C)CC(=O)N(C)[CH-]S(C)(=O)=O: C; 361.8

## CN(C)CN(C)C(=O)CBr

CN(C)CN(C)C(=O)[CH-]Br: C; 363.6

## CN(C)CN(C)C(=O)CC#N

CN(C)CN(C)C(=O)[CH-]C#N: C; 344.7